Tautomers (computed, gas phase, 298.15 K, ±1.7 kJ/mol)

tautomer A                       tautomer B                       ΔH (A to B) (kJ/mol)  ΔG (A to B) (kJ/mol)
CN(C=CO)CCCO                     CN(CC=O)CCCO                     -16.9                 -21.7
CN(C=CO)Cc1ccc([N+](=O)[O-])cc1  CN(CC=O)Cc1ccc([N+](=O)[O-])cc1  -16.1                 -16.7
CN(C=CS)CN                       CN(CN)CC=S                       29.3                  29.9